# Vibrations, calculated (isolated molecules, harmonic)

## N#C[C@@](N)(O)CC(=O)O, C4H6N2O3

Frequencies (harmonic, cm-1): 47, 87, 167, 198, 227, 291, 350, 367, 424, 452, 535, 581, 600, 624, 673, 689, 770, 881, 903, 929, 1038, 1115, 1156, 1191, 1240, 1310, 1368, 1422, 1441, 1459, 1672, 1799, 2291, 3065, 3142, 3506, 3593, 3686, 3758
Zero-point energy: 70.1 kcal/mol
Entropy at 298.15 K (vibrations below 60 cm^-1 counted as 60): 389.9 J/(mol K)
Rotational constants (GHz): 2.442, 1.229, 1.108

## Nc1ccc(-c2ccc(C(=O)O)s2)cc1, C11H9NO2S

Frequencies (harmonic, cm-1): 40, 49, 73, 86, 126, 176, 223, 244, 294, 326, 363, 406, 413, 416, 482, 496, 524, 578, 591, 605, 615, 648, 674, 721, 736, 766, 771, 825, 828, 838, 848, 919, 955, 972, 978, 1032, 1049, 1090, 1098, 1148, 1202, 1223, 1235, 1279, 1314, 1318, 1359, 1370, 1397, 1468, 1493, 1556, 1582, 1626, 1656, 1674, 1784, 3172, 3174, 3188, 3194, 3216, 3235, 3571, 3675, 3783
Zero-point energy: 112.6 kcal/mol
Entropy at 298.15 K (vibrations below 60 cm^-1 counted as 60): 478.2 J/(mol K)
Rotational constants (GHz): 2.138, 0.227, 0.207

## COC(=O)[C@@H]1SCC[C@@H]1Nc1cccc(O[C@H](C)C=O)c1, C15H19NO4S

Frequencies (harmonic, cm-1): 20, 25, 35, 49, 55, 71, 73, 90, 96, 146, 156, 161, 169, 179, 232, 234, 249, 273, 296, 313, 329, 362, 386, 391, 410, 446, 464, 494, 556, 591, 605, 625, 637, 648, 694, 701, 714, 769, 773, 784, 824, 851, 856, 859, 898, 910, 920, 933, 960, 978, 989, 1005, 1009, 1031, 1057, 1063, 1099, 1119, 1131, 1159, 1168, 1175, 1186, 1188, 1197, 1205, 1222, 1230, 1246, 1290, 1302, 1307, 1323, 1332, 1340, 1353, 1358, 1374, 1377, 1397, 1411, 1478, 1480, 1487, 1495, 1497, 1506, 1508, 1508, 1518, 1554, 1638, 1664, 1787, 1806, 2932, 3051, 3052, 3056, 3067, 3072, 3077, 3088, 3107, 3133, 3135, 3149, 3151, 3177, 3182, 3197, 3209, 3226, 3555
Zero-point energy: 203.7 kcal/mol
Entropy at 298.15 K (vibrations below 60 cm^-1 counted as 60): 639.7 J/(mol K)
Rotational constants (GHz): 0.545, 0.124, 0.117